## Molecules in contact, calculated (gas phase, best geometry found, against the relaxed molecules far apart, ±0.1 kcal/mol)

pair	interaction energy (kcal/mol)
c1cc[nH+]cc1 with CSSC	-16.5

22
c1cc[nH+]cc1 and CSSC, interaction energy -16.5 kcal/mol
C 3.721 0.845 0.900
C 2.559 1.167 1.594
C 1.350 0.693 1.129
N 1.319 -0.066 0.023
C 2.421 -0.396 -0.668
C 3.652 0.055 -0.243
H 4.677 1.208 1.248
H 2.585 1.779 2.481
H 0.395 0.889 1.593
H 0.404 -0.413 -0.312
H 2.274 -1.014 -1.540
H 4.537 -0.210 -0.799
C -3.788 -0.141 1.170
S -2.247 0.445 0.428
S -1.665 -1.147 -0.706
C -2.380 -0.787 -2.329
H -4.122 0.659 1.827
H -4.534 -0.312 0.399
H -3.609 -1.043 1.745
H -2.077 -1.601 -2.984
H -3.463 -0.770 -2.250
H -2.009 0.160 -2.707